Reaction thermochemistry, computed (gas phase, 298.15 K, ±0.02 eV)

| reaction | type | ΔH (eV) | ΔG (eV) | log10 K |
| --- | --- | --- | --- | --- |
| CCCC#N + water, O = CCCC(N)=O | addition of water to the C≡N bond | -0.716 | -0.263 | 4.4 |
| CCCC#N + chlorine, ClCl = CCC(Cl)C#N + hydrogen chloride, Cl | chlorination of a saturated carbon | -1.049 | -1.030 | 17.4 |